**Computed bonds broken and formed (gas phase, 298.15 K, bond dissociation enthalpies in kJ/mol, machine-learned potential, ±3 kJ/mol)**

N#Cc1ccc(CC(O)(O)C(F)(F)F)cc1 + O → OCC(O)(O)C(F)(F)F + N#Cc1ccccc1
Broken: C-C in N#Cc1ccc(CC(O)(O)C(F)(F)F)cc1 442.9, O-H in O 496.4
Formed: C-O in OCC(O)(O)C(F)(F)F 409.3, C-H in N#Cc1ccccc1 473.4
ΔH = 939.3 - 882.7 = 56.6 kJ/mol